Calculated enthalpies of homolysis (gas phase, 298.15 K, ±0.019 eV):

CC(CN)CO:

bond: radicals formed | enthalpy of homolysis (eV)
- O-H: CC(CN)C[O] + hydrogen atom ([H]) | 4.632
- C-H: [CH2]C(CN)CO + hydrogen atom ([H]) | 4.408
- N-H: CC(C[NH])CO + hydrogen atom ([H]) | 4.352
- C-H: C[C](CN)CO + hydrogen atom ([H]) | 4.288
- C-O: [CH2]C(C)CN + hydroxyl radical ([OH]) | 4.217
- C-H: CC([CH]O)CN + hydrogen atom ([H]) | 4.030
- C-H: CC([CH]N)CO + hydrogen atom ([H]) | 4.023
- C-C: methyl radical ([CH3]) + NC[CH]CO | 3.931
- C-C: C[CH]CN + [CH2]O | 3.842
- C-N: [CH2]C(C)CO + amino radical ([NH2]) | 3.835
- C-C: C[CH]CO + [CH2]N | 3.647

NC(=O)CC1CCC1:

- N-H: [NH]C(=O)CC1CCC1 + hydrogen atom ([H]) | 4.841
- C-H: NC(=O)CC1[CH]CC1 + hydrogen atom ([H]) | 4.349
- C-H: NC(=O)CC1C[CH]C1 + hydrogen atom ([H]) | 4.336
- C-H: NC(=O)C[C]1CCC1 + hydrogen atom ([H]) | 4.268
- C-N: amino radical ([NH2]) + O=[C]CC1CCC1 | 4.254
- C-H: NC(=O)[CH]C1CCC1 + hydrogen atom ([H]) | 4.051
- C-C: [CH2]C(N)=O + [CH]1CCC1 | 3.779
- C-C: N[C]=O + [CH2]C1CCC1 | 3.744